Calculated bonds broken and formed (gas phase, 298.15 K, bond dissociation enthalpies in kJ/mol, from a machine-learned potential, ±3 kJ/mol)

CC(C)(C)c1ncncc1S(=O)(=O)Nc1ccccc1 + hydrogen, [H][H] → CC(C)c1ncncc1S(=O)(=O)Nc1ccccc1 + methane, C
Broken: C-C in CC(C)(C)c1ncncc1S(=O)(=O)Nc1ccccc1 312.4, H-H in hydrogen, [H][H] 435.4
Formed: C-H in CC(C)c1ncncc1S(=O)(=O)Nc1ccccc1 382.5, C-H in methane, C 438.0
ΔH = 747.8 - 820.5 = -72.7 kJ/mol